Conformers of COC(=O)[C@@]1(NC(=O)c2ccccc2)C[C@H](C)CCO1, calculated (gas phase, atoms numbered as in the SMILES, hydrogens last, ±0.4 kJ/mol):

conformer: shape | ΔE (kJ/mol)
1: C1-O2-C3-O4 4°; O2-C3-C5-N6 42°; C3-C5-N6-C7 48°; C5-N6-C7-O8 8°; N6-C7-C9-C10 163°; C3 on C5 axial; N6 on C5 equatorial; C17 on C16 equatorial | 0.0
2: C1-O2-C3-O4 5°; O2-C3-C5-N6 43°; C3-C5-N6-C7 46°; C5-N6-C7-O8 7°; N6-C7-C9-C10 26°; C3 on C5 axial; N6 on C5 equatorial; C17 on C16 equatorial | 1.4
3: C1-O2-C3-O4 -10°; O2-C3-C5-N6 -54°; C3-C5-N6-C7 -41°; C5-N6-C7-O8 11°; N6-C7-C9-C10 25°; C3 on C5 axial; N6 on C5 equatorial; C17 on C16 equatorial | 5.9
4: C1-O2-C3-O4 -1°; O2-C3-C5-N6 36°; C3-C5-N6-C7 -176°; C5-N6-C7-O8 -12°; N6-C7-C9-C10 -159°; C3 on C5 axial; N6 on C5 equatorial; C17 on C16 equatorial | 11.3